## Computed heats of reaction (gas phase, 298.15 K, ±3 kJ/mol)

reaction: type | reaction enthalpy (kJ/mol) | Gibbs energy of reaction (kJ/mol)
- NCc1cnc(O)[nH]1 + ClCl -> NCc1[nH]c(O)nc1Cl + Cl: chlorination of the aromatic ring | -118.9 | -117.3
- NCc1cnc(O)[nH]1 + ClCl -> NC(Cl)c1cnc(O)[nH]1 + Cl: chlorination of a saturated carbon | -142.5 | -139.6
- NCc1cnc(O)[nH]1 + O[N+](=O)[O-] -> NCc1[nH]c(O)nc1[N+](=O)[O-] + O: nitration of the aromatic ring with nitric acid | -126.9 | -120.8
- NCc1cnc(O)[nH]1 + C -> CN + Cc1cnc(O)[nH]1: exchange of groups with methane | 22.7 | 13.8